Computed heats of reaction (gas phase, 298.15 K, ±3 kJ/mol)

reaction: heat of reaction (kJ/mol)
CS(=O)(=O)c1nc(Cl)co1 + O[N+](=O)[O-] → CS(=O)(=O)c1nc(Cl)c([N+](=O)[O-])o1 + O: -73
CS(=O)(=O)c1nc(Cl)co1 + ClCl → O=S(=O)(CCl)c1nc(Cl)co1 + Cl: -91